Calculated conformers of FC[SiH2]c1ccncc1 (isolated molecules, atoms numbered as in the SMILES, hydrogens last, ±0.004 eV)

conformer	shape	relative energy (eV)
1	F1-C2-Si3-C4 62°; C2-Si3-C4-C5 -50°	0.000
2	F1-C2-Si3-C4 -179°; C2-Si3-C4-C5 -89°	0.012

17
FC[SiH2]c1ccncc1 conformer 1, 0.000 eV
F 1.1834 0.9850 -2.6051
C 1.5425 -0.3193 -2.2327
Si 1.6782 -0.4071 -0.3525
C 0.0277 -0.0362 0.4320
C -0.7169 1.0944 0.0812
C -1.9393 1.3253 0.6998
N -2.4646 0.5245 1.6314
C -1.7552 -0.5547 1.9666
C -0.5247 -0.8743 1.4028
H 2.4881 -0.5550 -2.7226
H 0.7803 -0.9952 -2.6228
H 2.0935 -1.7740 0.0241
H 2.6956 0.5681 0.0818
H -0.3595 1.7875 -0.6681
H -2.5269 2.1955 0.4372
H -2.1924 -1.1945 2.7224
H -0.0100 -1.7700 1.7246

17
FC[SiH2]c1ccncc1 conformer 2, 0.012 eV
F 0.4558 3.4833 1.8009
C -0.0053 2.1964 1.5056
Si 0.8775 1.5325 -0.0246
C 0.2086 -0.1747 -0.3760
C 0.7796 -1.3163 0.1916
C 0.2172 -2.5628 -0.0582
N -0.8589 -2.7488 -0.8260
C -1.4047 -1.6602 -1.3732
C -0.9161 -0.3731 -1.1808
H 0.1758 1.5661 2.3780
H -1.0846 2.2523 1.3535
H 0.6043 2.4226 -1.1674
H 2.3251 1.4535 0.2429
H 1.6589 -1.2479 0.8189
H 0.6509 -3.4546 0.3757
H -2.2739 -1.8279 -1.9962
H -1.4101 0.4596 -1.6646